Computed bond lengths and angles (isolated molecules, atoms numbered as in the SMILES, hydrogens last)

CC(C)(C)[C@](Cc1nncs1)(C(N)=O)[C@]1(Br)CCCCNC1

| bond | length (Å) |
| --- | --- |
| C1-C2 | 1.535 |
| C2-C3 | 1.541 |
| C2-C4 | 1.542 |
| C2-C5 | 1.599 |
| C5-C6 | 1.566 |
| C6-C7 | 1.502 |
| C7:N8 | 1.305 |
| N8:N9 | 1.369 |
| N9:C10 | 1.300 |
| C10:S11 | 1.712 |
| C5-C12 | 1.556 |
| C12-N13 | 1.353 |
| C12=O14 | 1.223 |
| C5-C15 | 1.602 |
| C15-Br16 | 2.020 |
| C15-C17 | 1.532 |
| C17-C18 | 1.533 |
| C18-C19 | 1.524 |
| C19-C20 | 1.522 |
| C20-N21 | 1.454 |
| N21-C22 | 1.449 |
| S11:C7 | 1.727 |
| C22-C15 | 1.565 |

| angle | value (degrees) |
| --- | --- |
| C1-C2-C3 | 106.1 |
| C1-C2-C4 | 105.9 |
| C1-C2-C5 | 115.5 |
| C3-C2-C4 | 105.8 |
| C3-C2-C5 | 112.7 |
| C4-C2-C5 | 110.2 |
| C2-C5-C6 | 110.8 |
| C2-C5-C12 | 111.2 |
| C2-C5-C15 | 117.8 |
| C6-C5-C12 | 104.2 |
| C6-C5-C15 | 102.9 |
| C12-C5-C15 | 108.8 |
| C5-C6-C7 | 121.5 |
| C6-C7-N8 | 120.4 |

CC(C)(C)[C@H](Cl)S(=O)(=O)c1[nH]cnc1C(=O)C(O)O

| bond | length (Å) |
| --- | --- |
| C1-C2 | 1.531 |
| C2-C3 | 1.527 |
| C2-C4 | 1.532 |
| C2-C5 | 1.544 |
| C5-Cl6 | 1.782 |
| C5-S7 | 1.809 |
| S7=O8 | 1.425 |
| S7=O9 | 1.436 |
| S7-C10 | 1.755 |
| C10:N11 | 1.364 |
| N11:C12 | 1.352 |
| C12:N13 | 1.314 |
| N13:C14 | 1.374 |
| C14-C15 | 1.476 |
| C15=O16 | 1.213 |
| C15-C17 | 1.528 |
| C17-O18 | 1.403 |
| C17-O19 | 1.390 |
| C14:C10 | 1.378 |

| angle | value (degrees) |
| --- | --- |
| C1-C2-C3 | 109.6 |
| C1-C2-C4 | 108.1 |
| C1-C2-C5 | 106.5 |
| C3-C2-C4 | 109.8 |
| C3-C2-C5 | 112.8 |
| C4-C2-C5 | 109.8 |
| C2-C5-Cl6 | 112.8 |
| C2-C5-S7 | 115.8 |
| Cl6-C5-S7 | 106.8 |
| C5-S7-O8 | 108.0 |
| C5-S7-O9 | 110.4 |
| C5-S7-C10 | 103.2 |
| O8-S7-O9 | 120.7 |
| O8-S7-C10 | 109.1 |